## Enthalpies of isomers (calculated, gas phase, 298.15 K)

### C8H8N2O2 (±0.9 kJ/mol)

| isomer | enthalpy above the lowest of these (kJ/mol) |
| --- | --- |
| C/C(=C\[N+](=O)[O-])c1ccncc1 | 0 |
| C/C(=C/[N+](=O)[O-])c1ccncc1 | 7 |

### C10H9F3O2 (±3 kJ/mol)

| isomer | enthalpy above the lowest of these (kJ/mol) |
| --- | --- |
| CC(=O)c1cccc(O)c1CC(F)(F)F | 19 |
| COC(=O)c1ccccc1CC(F)(F)F | 0 |

### C9H11F3 (±2 kJ/mol)

| isomer | enthalpy above the lowest of these (kJ/mol) |
| --- | --- |
| C=CC[C@@H]1CCC=C1C(F)(F)F | 32 |
| FC(F)(F)[C@@H]1C=C(C2CCC2)C1 | 132 |
| CC[C@H]1C=C[C@@H](C(F)(F)F)C=C1 | 0 |
| C=C[C@@H]1CCC=C[C@H]1C(F)(F)F | 18 |
| FC(F)(F)C1=C[C@@H](C2CCC2)C1 | 152 |

### C12H15NO2S2 (±1.1 kJ/mol)

| isomer | enthalpy above the lowest of these (kJ/mol) |
| --- | --- |
| O=C(O[C@@H]1C[C@H]2CCCN[C@@H]2S1)c1cccs1 | 10 |
| O=C(O[C@@H]1C[C@@H]2CCCN[C@@H]2S1)c1cccs1 | 3 |
| O=C(O[C@@H]1C[C@H]2CCCN[C@H]2S1)c1cccs1 | 0 |
| O=C(O[C@@H]1C[C@@H]2CCCN[C@H]2S1)c1cccs1 | 13 |

### C7H12Si (±0.8 kJ/mol)

| isomer | enthalpy above the lowest of these (kJ/mol) |
| --- | --- |
| C#C/C=C\[Si](C)(C)C | 2 |
| C#C/C=C/[Si](C)(C)C | 0 |

### C15H14FN (±1.1 kJ/mol)

| isomer | enthalpy above the lowest of these (kJ/mol) |
| --- | --- |
| C/N=C(/Cc1ccccc1)c1ccc(F)cc1 | 3 |
| C/N=C(\Cc1ccccc1)c1ccc(F)cc1 | 0 |

### C12H22OSi (±1 kJ/mol)

| isomer | enthalpy above the lowest of these (kJ/mol) |
| --- | --- |
| C=CO[C@@H](/C=C/[Si](C)(C)C)C1CCC1 | 0 |
| C=CO[C@@H](/C=C\[Si](C)(C)C)C1CCC1 | 8 |

### C9H14N4O2 (±1 kJ/mol)

| isomer | enthalpy above the lowest of these (kJ/mol) |
| --- | --- |
| N#C[C@@]1(C(N)=O)CCC[C@H](C(N)=O)CN1 | 0 |
| N#C[C@@]1(C(N)=O)CCC[C@@H](C(N)=O)CN1 | 1 |